Bond dissociation enthalpy by substituent, computed (gas phase, 298.15 K, ±0.5 kcal/mol)

| substituent | molecule | product | bond dissociation enthalpy (kcal/mol) |
| --- | --- | --- | --- |
| tert-butyl | C=C(C)NC(C(=O)O)C(C)(C)C | C=C(C)[N]C(C(=O)O)C(C)(C)C + [H] | 87.3 |
| allyl | C=CCC(NC(=C)C)C(=O)O | C=CCC([N]C(=C)C)C(=O)O + [H] | 87.6 |
| acetyl | C=C(C)NC(C(C)=O)C(=O)O | C=C(C)[N]C(C(C)=O)C(=O)O + [H] | 90.0 |
| 2-oxopropyl | C=C(C)NC(CC(C)=O)C(=O)O | C=C(C)[N]C(CC(C)=O)C(=O)O + [H] | 90.3 |
| H | C=C(C)NCC(=O)O | C=C(C)[N]CC(=O)O + [H] | 91.4 |
| chloro | C=C(C)NC(Cl)C(=O)O | C=C(C)[N]C(Cl)C(=O)O + [H] | 93.7 |

| substituent | molecule | product | bond dissociation enthalpy (kcal/mol) |
| --- | --- | --- | --- |
| vinyl | C=CC(C)CC | C=C[CH]C + [CH2]C | 73.1 |
| phenyl | CCC(C)c1ccccc1 | [CH2]C + C[CH]c1ccccc1 | 76.0 |
| ethynyl | C#CC(C)CC | C#C[CH]C + [CH2]C | 77.3 |
| formyl | CCC(C)C=O | [CH2]C + C[CH]C=O | 77.8 |
| acetyl | CCC(C)C(C)=O | [CH2]C + C[CH]C(C)=O | 79.1 |
| dimethylamino | CCC(C)N(C)C | [CH2]C + C[CH]N(C)C | 79.6 |
| methylthio | CCC(C)SC | [CH2]C + C[CH]SC | 81.2 |
| cyano | CCC(C)C#N | [CH2]C + C[CH]C#N | 81.3 |
| carboxy | CCC(C)C(=O)O | [CH2]C + C[CH]C(=O)O | 81.4 |
| methoxycarbonyl | CCC(C)C(=O)OC | [CH2]C + C[CH]C(=O)OC | 81.7 |
| amino | CCC(C)N | [CH2]C + C[CH]N | 81.9 |
| carbamoyl | CCC(C)C(N)=O | [CH2]C + C[CH]C(N)=O | 82.3 |
| acetamido | CCC(C)NC(C)=O | [CH2]C + C[CH]NC(C)=O | 82.8 |
| mercapto | CCC(C)S | [CH2]C + C[CH]S | 82.8 |
| tert-butyl | CCC(C)C(C)(C)C | [CH2]C + C[CH]C(C)(C)C | 84.4 |
| methoxy | CCC(C)OC | [CH2]C + C[CH]OC | 84.8 |
| cyclopropyl | CCC(C)C1CC1 | [CH2]C + C[CH]C1CC1 | 85.4 |
| isopropyl | CCC(C)C(C)C | [CH2]C + C[CH]C(C)C | 85.5 |
| dimethoxyphosphoryl | CCC(C)P(=O)(OC)OC | [CH2]C + C[CH]P(=O)(OC)OC | 85.7 |
| hydroxy | CCC(C)O | [CH2]C + C[CH]O | 85.7 |
| ethyl | CCC(C)CC | [CH2]C + C[CH]CC | 86.2 |
| phosphono | CCC(C)P(=O)(O)O | [CH2]C + C[CH]P(=O)(O)O | 86.3 |
| methyl | CCC(C)C | [CH2]C + C[CH]C | 86.7 |
| nitro | CCC(C)[N+](=O)[O-] | [CH2]C + C[CH][N+](=O)[O-] | 86.8 |
| hydroxymethyl | CCC(C)CO | [CH2]C + C[CH]CO | 87.1 |
| aminomethyl | CCC(C)CN | [CH2]C + C[CH]CN | 87.1 |
| benzyl | CCC(C)Cc1ccccc1 | [CH2]C + C[CH]Cc1ccccc1 | 87.5 |
| chloro | CCC(C)Cl | [CH2]C + C[CH]Cl | 87.8 |
| H | CCCC | [CH2]C + [CH2]C | 88.1 |
| acetoxy | CCC(C)OC(C)=O | [CH2]C + C[CH]OC(C)=O | 88.7 |
| bromo | CCC(C)Br | [CH2]C + C[CH]Br | 88.8 |
| methylsulfonyl | CCC(C)S(C)(=O)=O | [CH2]C + C[CH]S(C)(=O)=O | 88.8 |
| trifluoromethyl | CCC(C)C(F)(F)F | [CH2]C + C[CH]C(F)(F)F | 89.4 |
| dimethoxyphosphoryloxy | CCC(C)OP(=O)(OC)OC | [CH2]C + C[CH]OP(=O)(OC)OC | 90.3 |
| fluoro | CCC(C)F | [CH2]C + C[CH]F | 90.9 |

| substituent | molecule | product | bond dissociation enthalpy (kcal/mol) |
| --- | --- | --- | --- |
| tert-butyl | CC(C)(C)c1cccnc1C(F)(F)F | CC(C)(C)c1cc[c]nc1C(F)(F)F + [H] | 107.9 |
| isopropyl | CC(C)c1cccnc1C(F)(F)F | CC(C)c1cc[c]nc1C(F)(F)F + [H] | 108.1 |
| aminomethyl | NCc1cccnc1C(F)(F)F | NCc1cc[c]nc1C(F)(F)F + [H] | 108.2 |
| phenyl | FC(F)(F)c1ncccc1-c1ccccc1 | FC(F)(F)c1n[c]ccc1-c1ccccc1 + [H] | 108.2 |
| ethyl | CCc1cccnc1C(F)(F)F | CCc1cc[c]nc1C(F)(F)F + [H] | 108.2 |
| H | FC(F)(F)c1ccccn1 | FC(F)(F)c1ccc[c]n1 + [H] | 108.2 |
| methylthio | CSc1cccnc1C(F)(F)F | CSc1cc[c]nc1C(F)(F)F + [H] | 108.3 |
| benzyl | FC(F)(F)c1ncccc1Cc1ccccc1 | FC(F)(F)c1n[c]ccc1Cc1ccccc1 + [H] | 108.3 |
| dimethylamino | CN(C)c1cccnc1C(F)(F)F | CN(C)c1cc[c]nc1C(F)(F)F + [H] | 108.3 |
| cyclopropyl | FC(F)(F)c1ncccc1C1CC1 | FC(F)(F)c1n[c]ccc1C1CC1 + [H] | 108.3 |
| methoxycarbonyl | COC(=O)c1cccnc1C(F)(F)F | COC(=O)c1cc[c]nc1C(F)(F)F + [H] | 108.4 |
| hydroxymethyl | OCc1cccnc1C(F)(F)F | OCc1cc[c]nc1C(F)(F)F + [H] | 108.4 |
| vinyl | C=Cc1cccnc1C(F)(F)F | C=Cc1cc[c]nc1C(F)(F)F + [H] | 108.4 |
| carbamoyl | NC(=O)c1cccnc1C(F)(F)F | NC(=O)c1cc[c]nc1C(F)(F)F + [H] | 108.5 |
| acetyl | CC(=O)c1cccnc1C(F)(F)F | CC(=O)c1cc[c]nc1C(F)(F)F + [H] | 108.5 |
| carboxy | O=C(O)c1cccnc1C(F)(F)F | O=C(O)c1cc[c]nc1C(F)(F)F + [H] | 108.5 |
| methyl | Cc1cccnc1C(F)(F)F | Cc1cc[c]nc1C(F)(F)F + [H] | 108.5 |
| methylsulfonyl | CS(=O)(=O)c1cccnc1C(F)(F)F | CS(=O)(=O)c1cc[c]nc1C(F)(F)F + [H] | 108.6 |
| formyl | O=Cc1cccnc1C(F)(F)F | O=Cc1cc[c]nc1C(F)(F)F + [H] | 108.6 |
| ethynyl | C#Cc1cccnc1C(F)(F)F | C#Cc1cc[c]nc1C(F)(F)F + [H] | 108.6 |
| trifluoromethyl | FC(F)(F)c1cccnc1C(F)(F)F | FC(F)(F)c1cc[c]nc1C(F)(F)F + [H] | 108.7 |
| mercapto | FC(F)(F)c1ncccc1S | FC(F)(F)c1n[c]ccc1S + [H] | 108.7 |
| bromo | FC(F)(F)c1ncccc1Br | FC(F)(F)c1n[c]ccc1Br + [H] | 108.8 |
| chloro | FC(F)(F)c1ncccc1Cl | FC(F)(F)c1n[c]ccc1Cl + [H] | 108.9 |
| hydroxy | Oc1cccnc1C(F)(F)F | Oc1cc[c]nc1C(F)(F)F + [H] | 109.0 |
| acetoxy | CC(=O)Oc1cccnc1C(F)(F)F | CC(=O)Oc1cc[c]nc1C(F)(F)F + [H] | 109.0 |
| cyano | N#Cc1cccnc1C(F)(F)F | N#Cc1cc[c]nc1C(F)(F)F + [H] | 109.0 |
| amino | Nc1cccnc1C(F)(F)F | Nc1cc[c]nc1C(F)(F)F + [H] | 109.1 |
| acetamido | CC(=O)Nc1cccnc1C(F)(F)F | CC(=O)Nc1cc[c]nc1C(F)(F)F + [H] | 109.1 |
| nitro | O=[N+]([O-])c1cccnc1C(F)(F)F | O=[N+]([O-])c1cc[c]nc1C(F)(F)F + [H] | 109.1 |
| fluoro | Fc1cccnc1C(F)(F)F | Fc1cc[c]nc1C(F)(F)F + [H] | 109.4 |
| methoxy | COc1cccnc1C(F)(F)F | COc1cc[c]nc1C(F)(F)F + [H] | 109.4 |